Geometry, calculated (isolated molecules, Å, at the energy minimum)

29
C12H14O2S
H -0.649 -1.374 2.065
H 4.096 0.480 0.275
H 1.881 0.015 -0.533
H -0.247 -0.793 -2.176
C -1.650 0.217 1.054
O -0.686 0.193 0.075
O 1.725 -0.315 -2.569
H 0.100 0.137 -3.646
H 2.248 -3.049 -1.548
H 5.565 -0.195 -0.621
C -1.503 -0.712 2.078
C 4.491 -0.121 -0.533
H -4.285 0.052 3.861
H -4.534 1.680 2.016
C 0.339 0.028 -2.591
C 2.198 -0.694 -1.302
H -2.867 1.768 0.196
C 0.058 1.301 -1.855
C -3.684 1.014 2.040
C 3.685 -0.752 -1.382
H -0.650 2.263 -0.090
C -0.453 1.343 -0.625
C -3.546 0.097 3.074
H -2.344 -1.490 3.881
S 1.506 -2.295 -0.728
C -2.456 -0.769 3.084
H 4.083 -1.347 -2.196
H 0.319 2.242 -2.319
C -2.740 1.077 1.017
SMILES: C=C[C@H](S)OC/C=C\Oc1ccccc1

23
C7H12O2S2
H -3.476 -2.508 1.428
H -3.470 -0.720 1.584
H -0.065 1.327 1.834
O -2.331 -0.049 -0.866
H 3.546 1.807 0.364
C 2.843 0.910 -1.401
C 1.415 0.737 -0.994
H 4.793 1.559 -0.986
C -0.918 -1.611 0.803
C -0.032 -0.692 1.194
H -0.816 1.090 0.250
H 1.120 -0.310 -1.115
H -0.807 -2.647 1.108
H -0.745 1.015 -1.985
S -2.269 -1.432 -0.334
C -3.569 -1.561 0.901
O 1.260 1.138 0.341
C 0.003 0.780 0.894
H -4.515 -1.516 0.368
C 3.779 1.457 -0.629
H 0.786 -1.039 1.817
S 0.395 1.697 -2.176
H 3.075 0.568 -2.401
SMILES: C=C[C@H](S)OC/C=C\[S@@](C)=O

22
C7H12OS2
H 0.831 1.583 -1.919
C 0.257 -1.288 3.114
H -1.676 -0.065 -1.264
S -0.453 0.697 -3.777
H 1.762 1.526 -4.226
H 0.387 1.533 0.395
H 0.092 -2.562 1.449
C -0.051 0.976 -2.100
C 0.332 -2.466 2.497
H -1.355 1.531 0.740
H 1.100 0.554 -5.548
S -1.645 0.661 3.322
H -2.332 -0.487 3.309
C 1.210 0.621 -4.469
C -0.532 0.939 0.329
C -0.179 -0.023 2.449
H 0.577 0.759 2.592
C -0.808 0.558 -1.083
O -0.394 -0.253 1.091
H 0.494 -1.191 4.165
H 0.636 -3.348 3.040
H 1.744 -0.253 -4.106
SMILES: C=C[C@H](S)OC/C=C/SC